# Computed proton affinities (gas phase, 298.15 K, machine-learned potential, ±0.6 kcal/mol)

## O=C1CC(Cc2ccccc2)C(=O)O1

| ion formed | atom | proton affinity (kcal/mol) |
| --- | --- | --- |
| O=C1CC(Cc2ccccc2)C(=[OH+])O1 | O | 195.4 |
| O=C1OC(=[OH+])CC1Cc1ccccc1 | O | 193.2 |

## N#Cc1cccc(OCC(N)=O)c1

| ion formed | atom | proton affinity (kcal/mol) |
| --- | --- | --- |
| N#Cc1cccc(OCC(N)=[OH+])c1 | O | 203.1 |
| [NH+]#Cc1cccc(OCC(N)=O)c1 | N | 195.8 |

## COC(=O)c1ccc(Cc2ccccc2)[nH]1

| ion formed | atom | proton affinity (kcal/mol) |
| --- | --- | --- |
| COC(=[OH+])c1ccc(Cc2ccccc2)[nH]1 | O | 213.1 |

## C=CC(=N)CSC

| ion formed | atom | proton affinity (kcal/mol) |
| --- | --- | --- |
| C=CC(=[NH2+])CSC | N | 227.2 |
| C=CC(=N)C[SH+]C | S | 205.7 |

## CN=C(C)OC(F)(F)F

| ion formed | atom | proton affinity (kcal/mol) |
| --- | --- | --- |
| C[NH+]=C(C)OC(F)(F)F | N | 217.8 |

## NS(=O)(=O)C1CC(B(O)O)OCO1

| ion formed | atom | proton affinity (kcal/mol) |
| --- | --- | --- |
| NS(=O)(=O)C1CC(B(O)O)OC[OH+]1 | O | 193.7 |
| NS(=O)(=[OH+])C1CC(B(O)O)OCO1 | O | 193.4 |
| NS(=O)(=O)C1CC(B(O)O)[OH+]CO1 | O | 189.9 |
| NS(=O)(=O)C1CC(B(O)[OH2+])OCO1 | O | 178.0 |

## O=C(C=CO)Cc1ccc([N+](=O)[O-])cc1

| ion formed | atom | proton affinity (kcal/mol) |
| --- | --- | --- |
| O=[N+]([O-])c1ccc(CC(=[OH+])C=CO)cc1 | O | 199.6 |

## CN(C)CN(C)C(=O)CS

| ion formed | atom | proton affinity (kcal/mol) |
| --- | --- | --- |
| CN(C[NH+](C)C)C(=O)CS | N | 233.4 |
| CN(C)CN(C)C(=O)C[SH2+] | S | 199.1 |

## O=CC(O)C=CC(=O)CO

| ion formed | atom | proton affinity (kcal/mol) |
| --- | --- | --- |
| O=CC(O)C=CC(=[OH+])CO | O | 203.2 |
| O=CC(O)C=CC(=O)C[OH2+] | O | 189.8 |

## OCCC1NCCCC(OC(O)c2cccc3cccnc23)N1

| ion formed | atom | proton affinity (kcal/mol) |
| --- | --- | --- |
| OCCC1NC(OC(O)c2cccc3cccnc23)CCC[NH2+]1 | N | 243.6 |
| OCCC1NCCCC(OC(O)c2cccc3cccnc23)[NH2+]1 | N | 240.9 |
| OCCC1NCCCC(OC(O)c2cccc3ccc[nH+]c23)N1 | N | 239.8 |

## CC(O)(S)C#N

| ion formed | atom | proton affinity (kcal/mol) |
| --- | --- | --- |
| CC(O)(S)C#[NH+] | N | 186.2 |
| CC(O)([SH2+])C#N | S | 176.0 |

## NC1C(=O)NC1Cc1ccccc1

| ion formed | atom | proton affinity (kcal/mol) |
| --- | --- | --- |
| [NH3+]C1C(=O)NC1Cc1ccccc1 | N | 216.8 |
| NC1C(=[OH+])NC1Cc1ccccc1 | O | 212.6 |